Conformers, computed (gas phase, atoms numbered as in the SMILES, hydrogens last, machine-learned potential, ±0.4 kJ/mol)

**COc1c[nH]c2cc(C=O)ccc12**

conformer: shape | relative energy (kJ/mol)
1: C1-O2-C3-C4 0°; C7-C8-C9-O10 0° | 0.0
2: C1-O2-C3-C4 -107°; C7-C8-C9-O10 0° | 8.5

**CO/C(CCl)=N/Cc1ccc(OC)cc1**

1: C1-O2-C3-C4 177°; O2-C3-C4-Cl5 -96°; C3-N6-C7-C8 81°; N6-C7-C8-C9 42°; C10-C11-O12-C13 179° | 0.0
2: C1-O2-C3-C4 178°; O2-C3-C4-Cl5 -94°; C3-N6-C7-C8 83°; N6-C7-C8-C9 -143°; C10-C11-O12-C13 -179° | 0.5
3: C1-O2-C3-C4 176°; O2-C3-C4-Cl5 -97°; C3-N6-C7-C8 -173°; N6-C7-C8-C9 -45°; C10-C11-O12-C13 179° | 4.2
4: C1-O2-C3-C4 176°; O2-C3-C4-Cl5 -78°; C3-N6-C7-C8 -80°; N6-C7-C8-C9 128°; C10-C11-O12-C13 0° | 4.8

**CN(C)c1cccc(C(=O)Nc2cnc3ocnc3c2)c1**

1: C1-N2-C4-C5 -164°; C7-C8-C9-O10 153°; C8-C9-N11-C12 -179°; C9-N11-C12-C13 166° | 0.0
2: C1-N2-C4-C5 -18°; C7-C8-C9-O10 30°; C8-C9-N11-C12 179°; C9-N11-C12-C13 -167° | 3.6
3: C1-N2-C4-C5 -164°; C7-C8-C9-O10 155°; C8-C9-N11-C12 -178°; C9-N11-C12-C13 -16° | 4.4
4: C1-N2-C4-C5 -164°; C7-C8-C9-O10 -28°; C8-C9-N11-C12 -179°; C9-N11-C12-C13 -14° | 8.1

**COC(=O)Sc1ncccn1**

1: C1-O2-C3-O4 2°; O2-C3-S5-C6 -169°; C3-S5-C6-N7 -136° | 0.0
2: C1-O2-C3-O4 5°; O2-C3-S5-C6 25°; C3-S5-C6-N7 -143° | 5.7
3: C1-O2-C3-O4 -179°; O2-C3-S5-C6 -81°; C3-S5-C6-N7 2° | 30.1